## Calculated isomers of C16H23N3O2S3 (isolated molecules, 298.15 K, machine-learned potential, ±0.015 eV)

isomer: ΔH relative to the lowest isomer listed (eV)
CS/C(=N/c1ccc(SC)cn1)[C@]1(S)CO[C@@H]2CC[C@@H](O)NC[C@@H]21: 0.000
CS/C(=N\c1ccc(SC)cn1)[C@]1(S)CO[C@H]2CC[C@H](O)NC[C@H]21: 0.047
CS/C(=N/c1ccc(SC)cn1)[C@]1(S)CO[C@@H]2CC[C@@H](O)NC[C@H]21: 0.054
CS/C(=N/c1ccc(SC)cn1)[C@]1(S)CO[C@@H]2CC[C@H](O)NC[C@H]21: 0.076